Electron affinities of radicals (computed, gas phase, 298.15 K, machine-learned potential, ±0.019 eV):

| radical | anion | electron affinity (eV) |
| --- | --- | --- |
| [O]NC1CCCC1 | [O-]NC1CCCC1 | 0.497 |
| O[N]C1CCCC1 | O[N-]C1CCCC1 | 0.396 |